**Bonds broken and formed (calculated, gas phase, 298.15 K, bond dissociation enthalpies in kJ/mol, machine-learned potential, ±1.8 kJ/mol)**

C=C=CCSC + hydrogen chloride (Cl) -> C=C=CCCl + methanethiol (CS): ΔH 28.8 kJ/mol
  broken: C-S in C=C=CCSC 255.3, Cl-H in hydrogen chloride (Cl) 431.1
  formed: C-Cl in C=C=CCCl 297.3, S-H in methanethiol (CS) 360.3